# Tautomers, calculated (isolated molecules, 298.15 K, ±1.5 to 4 kJ/mol)

tautomer A,tautomer B,ΔH (A to B) (kJ/mol),ΔG (A to B) (kJ/mol),B at equilibrium (%)
CC(C)CN(C)C(O)=CC(F)(F)F,CC(C)CN(C)C(=O)CC(F)(F)F,-78,-80,>99
OC(=CF)Cc1ccco1,OC(=Cc1ccco1)CF,-28,-26,>99
O=C(CF)Cc1ccco1,OC(=Cc1ccco1)CF,8,11,1
CCOC(O)C(=O)SC,CCOC(=O)C(O)SC,-29,-27,>99
CCOC(O)=C(O)SC,CCOC(=O)C(O)SC,-106,-102,>99
CC(=O)N=CNC(O)=Cc1cccs1,CC(=O)NC=NC(=O)Cc1cccs1,-51,-52,>99
C=C(O)N=CNC(O)=Cc1cccs1,CC(=O)NC=NC(=O)Cc1cccs1,-125,-129,>99
CC(=O)NC=NC(O)=Cc1cccs1,CC(=O)NC=NC(=O)Cc1cccs1,-45,-46,>99
C=C(O)NC=NC(O)=Cc1cccs1,CC(=O)NC=NC(=O)Cc1cccs1,-122,-126,>99
Nc1ccc(CC=[N+]([O-])O)cc1,Nc1ccc(CC[N+](=O)[O-])cc1,-51,-50,>99
COC(=O)N1C(C=C(O)c2ccccc2)=CCC1=NN,COC(=O)n1c(CC(=O)c2ccccc2)ccc1NN,-53,-51,>99
COC(=O)N1C(=CC(=O)c2ccccc2)CCC1=NN,COC(=O)n1c(CC(=O)c2ccccc2)ccc1NN,-3,-4,85
COC(=O)n1c(C=C(O)c2ccccc2)ccc1NN,COC(=O)n1c(CC(=O)c2ccccc2)ccc1NN,-38,-37,>99
COC(=O)N1C(CC(=O)c2ccccc2)=CCC1=NN,COC(=O)n1c(CC(=O)c2ccccc2)ccc1NN,-16,-15,>99
O=Cc1cc([SiH3])n[nH]1,O=Cc1cc([SiH3])[nH]n1,-3,-3,76
O=CC1C=C([SiH3])N=N1,O=Cc1cc([SiH3])[nH]n1,-137,-136,>99
OC=C1C=C([SiH3])N=N1,O=Cc1cc([SiH3])[nH]n1,-100,-102,>99
CSCNC=C(O)O,CSCNCC(=O)O,-96,-93,>99
C=C(O)C(O)C(N)O,CC(O)C(O)C(N)=O,-108,-109,>99
CC(=O)C(O)C(N)O,CC(O)C(O)C(N)=O,-52,-51,>99
CC(O)C(O)C(=N)O,CC(O)C(O)C(N)=O,-58,-59,>99
CC(O)C(=O)C(N)O,CC(O)C(O)C(N)=O,-68,-66,>99
N=C(O)CC=Cc1cccc(Cl)c1,NC(=O)CC=Cc1cccc(Cl)c1,-47,-48,>99
NC(O)=CC=Cc1cccc(Cl)c1,NC(=O)CC=Cc1cccc(Cl)c1,-71,-72,>99
CC(O)=CC(C)(C)C1(O)Cc2c(B(O)O)cccc2C(N)N1,CC(=O)CC(C)(C)C1(O)Cc2c(B(O)O)cccc2C(N)N1,-50,-50,>99
C=C(O)CC(C)(C)C1(O)Cc2c(B(O)O)cccc2C(N)N1,CC(=O)CC(C)(C)C1(O)Cc2c(B(O)O)cccc2C(N)N1,-42,-47,>99
O=C1CC=c2ccc(C(F)(F)F)cc2=N1,Oc1ccc2ccc(C(F)(F)F)cc2n1,-154,-149,>99
O=c1ccc2ccc(C(F)(F)F)cc2[nH]1,Oc1ccc2ccc(C(F)(F)F)cc2n1,9,10,2